## Geometry (calculated, gas phase, Å, at the energy minimum)

### COC[P@](C)N1CCCC[C@H]1[C@H](O)n1cnnc1, C11H21N4O2P

Rotational constants (GHz): 0.536, 0.319, 0.251

39
COC[P@](C)N1CCCC[C@H]1[C@H](O)n1cnnc1
C -1.032 -0.129 3.908
O -1.719 -0.374 2.698
C -1.889 0.800 1.929
P -0.336 1.295 1.036
C -1.057 2.691 0.098
N -0.177 0.076 -0.124
C -1.259 -0.423 -0.963
C -1.628 -1.857 -0.607
C -0.394 -2.747 -0.700
C 0.728 -2.200 0.179
C 1.029 -0.730 -0.127
C 1.798 -0.569 -1.452
O 3.032 -1.232 -1.429
N 1.942 0.839 -1.779
C 2.445 1.846 -1.011
N 2.301 3.003 -1.602
N 1.663 2.767 -2.806
C 1.463 1.478 -2.880
H -0.040 0.291 3.728
H -1.597 0.563 4.540
H -0.935 -1.083 4.419
H -2.692 0.592 1.218
H -2.213 1.640 2.558
H -1.964 2.419 -0.444
H -0.317 3.068 -0.607
H -1.300 3.494 0.796
H -0.967 -0.371 -2.020
H -2.118 0.237 -0.855
H -2.411 -2.212 -1.279
H -2.018 -1.877 0.413
H -0.632 -3.766 -0.397
H -0.063 -2.805 -1.742
H 1.632 -2.797 0.067
H 0.414 -2.252 1.224
H 1.680 -0.332 0.659
H 1.247 -1.010 -2.280
H 3.498 -0.997 -0.621
H 2.897 1.699 -0.046
H 0.987 0.963 -3.697

### COC[P@](C)N1CCCC[C@@H]1[C@H](O)n1cnnc1, C11H21N4O2P

Rotational constants (GHz): 0.709, 0.215, 0.195

39
COC[P@](C)N1CCCC[C@@H]1[C@H](O)n1cnnc1
C 1.000 4.565 -0.814
O 0.217 3.418 -0.553
C 0.116 2.592 -1.693
P -0.939 1.105 -1.452
C -2.405 1.940 -0.734
N -0.177 0.310 -0.149
C -0.162 0.836 1.223
C -1.254 0.219 2.088
C -1.146 -1.301 2.085
C -1.155 -1.837 0.656
C -0.111 -1.150 -0.224
C 1.325 -1.606 0.106
O 2.257 -0.806 -0.560
N 1.519 -2.979 -0.299
C 1.724 -4.061 0.502
N 1.795 -5.159 -0.199
N 1.639 -4.799 -1.527
C 1.475 -3.503 -1.557
H 2.013 4.288 -1.115
H 0.550 5.171 -1.605
H 1.042 5.144 0.104
H -0.320 3.149 -2.535
H 1.110 2.252 -2.013
H -2.169 2.546 0.138
H -3.159 1.197 -0.477
H -2.822 2.590 -1.504
H 0.816 0.620 1.669
H -0.248 1.917 1.173
H -1.171 0.608 3.105
H -2.231 0.518 1.703
H -1.964 -1.746 2.651
H -0.224 -1.598 2.593
H -0.995 -2.917 0.642
H -2.135 -1.655 0.209
H -0.284 -1.419 -1.268
H 1.503 -1.590 1.184
H 1.804 0.041 -0.684
H 1.813 -3.991 1.572
H 1.349 -2.907 -2.442